## Isomers (calculated, isolated molecules, 298.15 K)

### C8H12O3 (±0.2 kcal/mol)

isomer,ΔH relative to the lowest isomer listed (kcal/mol)
C=C(C)[C@@H](O)C(=O)C[C@@H]1CO1,0.0
C=C(C)[C@@H](O)C(=O)C[C@H]1CO1,0.1

### C9H16O2 (±0.5 kcal/mol)

isomer,ΔH relative to the lowest isomer listed (kcal/mol)
CC[C@@H]1CCCC[C@H]1C(=O)O,0.0
C=C(C)CC(=O)O[C@@H](C)CC,22.5
CCCOC(=O)/C=C/C(C)C,24.5
CC(=O)O[C@@H](C)CC1CCC1,28.6
CO[C@@]12CCCC[C@@H]1OCC2,36.0
C=C[C@@]1(C(C)C)C[C@@H](O)CO1,42.2

### C5H6O2 (±0.3 kcal/mol)

isomer,ΔH relative to the lowest isomer listed (kcal/mol)
O=C(O)C1=CCC1,0.0
O=C(O)[C@@H]1C=CC1,2.5
CC1=C[C@@H]1C(=O)O,17.2
O=C(O)CC1C=C1,25.3
CC(=O)OC1C=C1,29.5

### C12H15NO (±0.2 kcal/mol)

isomer,ΔH relative to the lowest isomer listed (kcal/mol)
Cc1ccc([C@@H]2CC[C@H]2C(N)=O)cc1,0.0
Cc1ccc([C@@H]2CC[C@@H]2C(N)=O)cc1,0.9

### C8H10F2O2 (±0.2 kcal/mol)

isomer,ΔH relative to the lowest isomer listed (kcal/mol)
CC(=O)O/C(=C\C(F)F)C1CC1,0.0
CC(=O)O/C(=C/C(F)F)C1CC1,1.0

### C16H27BN2O2 (±0.3 kcal/mol)

isomer,ΔH relative to the lowest isomer listed (kcal/mol)
C[C@@H](c1ccnc(N(C)C)c1)[C@H]1CCC[C@H](B(O)O)CC1,0.0
C[C@@H](c1ccnc(N(C)C)c1)[C@H]1CCC[C@@H](B(O)O)CC1,0.6
C[C@@H](c1ccnc(N(C)C)c1)[C@@H]1CCC[C@H](B(O)O)CC1,0.7
C[C@@H](c1ccnc(N(C)C)c1)[C@@H]1CCC[C@@H](B(O)O)CC1,0.8